Reaction thermochemistry (computed, isolated molecules, 298.15 K, ±3 kJ/mol)

| reaction | heat of reaction (kJ/mol) | ΔG (kJ/mol) |
| --- | --- | --- |
| CC(=O)Oc1cnc(C=O)nc1 + O → CC(=O)O + O=Cc1ncc(O)cn1 | -12 | -17 |
| CC(=O)Oc1cnc(C=O)nc1 + ClCl → O=Cc1ncc(OC(=O)CCl)cn1 + Cl | -91 | -87 |
| CC(=O)Oc1cnc(C=O)nc1 + OO → CC(=O)Oc1cnc(C(=O)O)nc1 + O | -362 | -355 |
| CC(=O)Oc1cnc(C=O)nc1 + CN → CN=Cc1ncc(OC(C)=O)cn1 + O | -28 | -22 |
| CC(=O)Oc1cnc(C=O)nc1 + O → CC(=O)Oc1cnc(C(O)O)nc1 | -39 | 9 |
| CC(=O)Oc1cnc(C=O)nc1 + NO → CC(=O)Oc1cnc(C=NO)nc1 + O | -65 | -56 |
| CC(=O)Oc1cnc(C=O)nc1 + O[N+](=O)[O-] → CC(=O)Oc1cnc(C=O)nc1[N+](=O)[O-] + O | -94 | -88 |
| CC(=O)Oc1cnc(C=O)nc1 + ClCl → CC(=O)Oc1cnc(C=O)nc1Cl + Cl | -124 | -121 |
| CC(=O)Oc1cnc(CN)nc1 + ClCl → CC(=O)Oc1cnc(CN)nc1Cl + Cl | -127 | -124 |
| CC(=O)Oc1cnc(CN)nc1 + C → CC + NCc1ncc(OC=O)cn1 | 45 | 44 |
| CC(=O)Oc1cnc(CN)nc1 + O[N+](=O)[O-] → CC(=O)Oc1cnc(CN)nc1[N+](=O)[O-] + O | -103 | -96 |
| CC(=O)Oc1cnc(CN)nc1 + ClCl → CC(=O)Oc1cnc(C(N)Cl)nc1 + Cl | -142 | -137 |
| CC(=O)Oc1cnc(CN)nc1 + C → CC(=O)Oc1cnc(C)nc1 + CN | 18 | 8 |
| CC(=O)Oc1cnc(CN)nc1 + O → CC(=O)O + NCc1ncc(O)cn1 | -8 | -13 |
| CC(=O)Oc1cnc(CN)nc1 + ClCl → NCc1ncc(OC(=O)CCl)cn1 + Cl | -91 | -87 |